Computed geometry (gas phase, Å, at the energy minimum)

COC(=O)c1cc(C(F)(F)OC)c(C)c(C(C)C)c1F, C14H17F3O3

37
COC(=O)c1cc(C(F)(F)OC)c(C)c(C(C)C)c1F C14H17F3O3
C -0.164 -0.957 0.914
F 2.234 1.144 -0.784
C -0.174 -2.054 1.949
H -5.668 -0.317 -0.293
H -1.167 -2.434 2.140
H 1.942 3.731 -3.869
H 3.945 -0.105 2.431
H 0.446 -2.888 1.621
H -2.218 0.883 -1.083
H 2.392 0.696 2.682
C -0.191 2.144 -2.085
C -1.309 0.520 -0.632
H 2.829 -2.284 -0.413
H 0.346 3.164 -4.440
F -2.737 -2.392 0.474
H 0.234 -1.691 2.892
O -1.240 2.609 -2.459
H 3.375 1.095 1.272
H 2.143 -1.618 1.862
C 3.061 0.285 1.926
F -2.899 -0.929 2.054
H -5.240 -0.701 1.389
H -5.101 -1.950 0.125
C 0.916 3.527 -3.588
C 3.317 -1.461 0.109
O -3.688 -0.428 0.034
C 1.064 -0.390 0.530
C -0.106 1.084 -1.041
H 3.638 -0.731 -0.630
C 2.377 -0.838 1.143
C -1.347 -0.480 0.322
C -2.694 -1.041 0.704
C 1.055 0.613 -0.439
O 0.994 2.516 -2.576
H 4.204 -1.853 0.606
H 0.436 4.418 -3.194
C -5.006 -0.890 0.345

Rotational constants (GHz): 0.401, 0.262, 0.169

C=C(/C=C\c1ccc(C#N)cc1)COC, C13H13NO

28
C=C(/C=C\c1ccc(C#N)cc1)COC C13H13NO
C 1.409 0.937 -3.262
C -1.358 -0.201 2.449
O -0.438 -1.263 2.292
C 0.944 -0.375 -3.366
C 1.467 1.545 -2.017
H 0.210 -2.093 -2.308
H -2.975 0.642 0.467
C 0.887 -1.014 -4.648
C 1.048 0.870 -0.867
H -0.406 -1.770 4.301
H 0.310 -0.992 -0.092
H 2.024 2.134 0.608
H 1.831 2.560 -1.935
C 0.233 1.474 1.432
C 0.602 -0.451 -0.982
C -0.574 -2.221 3.318
H -2.387 -0.569 2.373
H -1.823 1.889 -0.276
H -1.230 0.249 3.444
H 0.172 -2.990 3.144
C -2.012 1.133 0.475
C -1.087 0.816 1.383
H 0.482 1.957 2.372
C 1.132 1.541 0.442
N 0.840 -1.529 -5.685
C 0.549 -1.071 -2.220
H -1.570 -2.674 3.306
H 1.722 1.466 -4.150

Rotational constants (GHz): 1.130, 0.301, 0.267

FC(F)(F)O/C(=C/c1ccncc1)C1CC1, C11H10F3NO

26
FC(F)(F)O/C(=C/c1ccncc1)C1CC1 C11H10F3NO
C -0.355 0.594 1.388
F 2.976 -0.308 1.373
H -0.701 -1.899 0.145
C 0.021 0.296 2.821
H -2.298 -0.798 -4.323
H -2.511 -3.156 -0.973
H -1.283 0.174 1.034
C 2.991 0.890 0.787
H 0.244 2.461 2.435
H 1.424 0.583 -1.584
N -2.506 -2.035 -2.694
H -0.636 -0.362 3.368
C 0.679 0.714 0.352
C -2.051 -2.312 -1.470
F 3.812 1.677 1.460
H -0.486 0.576 -3.352
C -1.042 -1.598 -0.835
C -1.929 -1.011 -3.327
C -0.475 1.658 2.454
H 1.071 0.191 3.042
C -0.912 -0.238 -2.783
C 0.627 0.290 -0.915
C -0.455 -0.517 -1.494
F 3.494 0.721 -0.436
O 1.779 1.476 0.786
H -1.477 1.932 2.742

Rotational constants (GHz): 0.960, 0.300, 0.258

FC(F)(F)O/C(=C\c1ccncc1)C1CC1, C11H10F3NO

26
FC(F)(F)O/C(=C\c1ccncc1)C1CC1 C11H10F3NO
H 1.405 2.808 -0.095
H -0.010 0.218 1.786
H -0.743 2.189 2.055
C -0.769 3.132 0.055
C 0.203 -0.113 0.778
C 0.543 -2.261 -0.558
F -1.069 1.015 -2.308
F 0.596 2.328 -2.654
H -0.968 -4.293 2.272
H 0.713 -4.191 -1.468
C -0.428 -2.325 1.612
C 0.388 -3.641 -0.595
H 0.991 -1.755 -1.396
C 0.256 1.057 -2.437
C 0.119 -1.561 0.576
F 0.600 0.359 -3.506
H 0.294 3.677 1.929
C 0.481 0.866 -0.089
H -1.666 2.598 -0.219
O 0.892 0.513 -1.380
C -0.540 -3.700 1.474
N -0.144 -4.371 0.389
C -0.202 2.868 1.416
H -0.667 4.118 -0.369
H -0.767 -1.846 2.521
C 0.492 2.311 0.208

Rotational constants (GHz): 0.861, 0.349, 0.267